Conformers (calculated, isolated molecules, atoms numbered as in the SMILES, hydrogens last, ±0.1 kcal/mol)

**O=C(O)C[C@H]1C(=O)NC(=O)[C@H]1c1cccs1**

conformer: shape | relative energy (kcal/mol)
- 1: O1-C2-O3-H17 0°; O1-C2-C4-C5 -6°; C2-C4-C5-C6 171°; C9-C11-C12-C13 -140° | 0.00
- 2: O1-C2-O3-H17 0°; O1-C2-C4-C5 -5°; C2-C4-C5-C6 167°; C9-C11-C12-C13 36° | 0.31
- 3: O1-C2-O3-H17 1°; O1-C2-C4-C5 9°; C2-C4-C5-C6 -57°; C9-C11-C12-C13 24° | 0.57
- 4: O1-C2-O3-H17 0°; O1-C2-C4-C5 13°; C2-C4-C5-C6 -58°; C9-C11-C12-C13 -161° | 1.90
- 5: O1-C2-O3-H17 1°; O1-C2-C4-C5 161°; C2-C4-C5-C6 175°; C9-C11-C12-C13 -139° | 2.28

**C#CCCOCOCC#C**

- 1: C2-C3-C4-O5 179°; C3-C4-O5-C6 -178°; C4-O5-C6-O7 -68°; O5-C6-O7-C8 -66°; C6-O7-C8-C9 -67° | 0.00
- 2: C2-C3-C4-O5 -67°; C3-C4-O5-C6 167°; C4-O5-C6-O7 -67°; O5-C6-O7-C8 -63°; C6-O7-C8-C9 -67° | 0.01
- 3: C2-C3-C4-O5 180°; C3-C4-O5-C6 -174°; C4-O5-C6-O7 68°; O5-C6-O7-C8 61°; C6-O7-C8-C9 -91° | 0.46
- 4: C2-C3-C4-O5 -67°; C3-C4-O5-C6 166°; C4-O5-C6-O7 -67°; O5-C6-O7-C8 -63°; C6-O7-C8-C9 -177° | 0.98
- 5: C2-C3-C4-O5 179°; C3-C4-O5-C6 -179°; C4-O5-C6-O7 -68°; O5-C6-O7-C8 -66°; C6-O7-C8-C9 -179° | 1.05